Enthalpies of isomers (computed, gas phase, 298.15 K, ±0.009 eV)

**C7H10ClNO**

{"isomer": "N#CC[C@@H](Cl)CC[C@@H]1CO1", "enthalpy_above_the_lowest_of_these_ev": 0.019}
{"isomer": "N#CC[C@@H](Cl)CC[C@H]1CO1", "enthalpy_above_the_lowest_of_these_ev": 0.000}

**C8H15NO2**

{"isomer": "CCCN(C)/C=C\\OC(C)=O", "enthalpy_above_the_lowest_of_these_ev": 0.038}
{"isomer": "CCCN(C)/C=C/OC(C)=O", "enthalpy_above_the_lowest_of_these_ev": 0.000}

**C9H15NO4**

{"isomer": "O=[N+]([O-])[C@@H]1OCCCC[C@@H]2CCO[C@@H]21", "enthalpy_above_the_lowest_of_these_ev": 0.130}
{"isomer": "O=[N+]([O-])[C@@H]1OCCCC[C@H]2CCO[C@@H]21", "enthalpy_above_the_lowest_of_these_ev": 0.118}
{"isomer": "O=[N+]([O-])[C@@H]1OCCCC[C@H]2CCO[C@H]21", "enthalpy_above_the_lowest_of_these_ev": 0.033}
{"isomer": "O=[N+]([O-])[C@@H]1OCCCC[C@@H]2CCO[C@H]21", "enthalpy_above_the_lowest_of_these_ev": 0.000}

**C9H13NO2**

{"isomer": "C=C(C)/C=C\\OCC(=C)C(N)=O", "enthalpy_above_the_lowest_of_these_ev": 0.077}
{"isomer": "C=C(C)/C=C/OCC(=C)C(N)=O", "enthalpy_above_the_lowest_of_these_ev": 0.000}

**C10H16S**

{"isomer": "C#C[C@@H]1CCC[C@@H](C)[C@@H]1SC", "enthalpy_above_the_lowest_of_these_ev": 0.018}
{"isomer": "C#C[C@@H]1CCC[C@H](C)[C@@H]1SC", "enthalpy_above_the_lowest_of_these_ev": 0.015}
{"isomer": "C#C[C@@H]1CCC[C@H](C)[C@H]1SC", "enthalpy_above_the_lowest_of_these_ev": 0.014}
{"isomer": "C#C[C@@H]1CCC[C@@H](C)[C@H]1SC", "enthalpy_above_the_lowest_of_these_ev": 0.000}

**C4H8N2O3**

{"isomer": "NN[C@@H]1OC[C@@H]1C(=O)O", "enthalpy_above_the_lowest_of_these_ev": 0.021}
{"isomer": "NN[C@@H]1OC[C@H]1C(=O)O", "enthalpy_above_the_lowest_of_these_ev": 0.000}